Enthalpies of isomers (computed, gas phase, 298.15 K, from a machine-learned potential, ±0.013 eV):

C10H15FN2O6S:

isomer: relative enthalpy (eV)
- COC(=O)NC(=O)N1CC[C@@](OC)(O[C@H](F)C(C)=O)S1: 0.024
- COC(=O)NC(=O)N1CC[C@@](OC)(O[C@@H](F)C(C)=O)S1: 0.000

C14H22N4O3S:

- O=S(=O)(N[C@@H]1CCc2[nH]ncc21)[C@@H]1C[C@H]2COCC[C@H]2CN1: 0.270
- O=S(=O)(N[C@@H]1CCc2[nH]ncc21)[C@@H]1C[C@@H]2COCC[C@@H]2CN1: 0.228
- O=S(=O)(N[C@@H]1CCc2[nH]ncc21)[C@@H]1C[C@H]2COCC[C@@H]2CN1: 0.080
- O=S(=O)(N[C@@H]1CCc2[nH]ncc21)[C@@H]1C[C@@H]2COCC[C@H]2CN1: 0.000

C10H22N2O3S:

- CCO[C@@H]1N[C@@H](SCCO)[C@H](N(C)C)[C@H]1O: 0.124
- CCO[C@@H]1N[C@@H](SCCO)[C@@H](N(C)C)[C@@H]1O: 0.073
- CCO[C@@H]1N[C@@H](SCCO)[C@H](N(C)C)[C@@H]1O: 0.046
- CCO[C@@H]1N[C@H](SCCO)[C@@H](N(C)C)[C@@H]1O: 0.000

C8H11F3:

- FC(F)(F)/C=C\CC1CCC1: 0.090
- FC(F)(F)/C=C/CC1CCC1: 0.000

C7H17NO:

- CC(C)C[C@@H](O)N(C)C: 0.451
- CC(C)[C@@H](N)CCCO: 0.111
- CC(C)(C)[C@@H](N)CCO: 0.052
- CC(C)(C)C[C@@H](O)CN: 0.000

C4H2N6OS:

- C(=N/c1cnsn1)/c1nnno1: 0.216
- C(=N\c1cnsn1)/c1nnno1: 0.000

C16H19N3O2S2:

- CS[C@@]1(C)CC[C@H](C(=O)Nc2ccccc2Sc2ncon2)C1: 0.114
- CS[C@@]1(C)CC[C@@H](C(=O)Nc2ccccc2Sc2ncon2)C1: 0.000

C5H8BFO2:

- C#CC[C@@H](F)CB(O)O: 0.518
- CC#C[C@@H](F)CB(O)O: 0.496
- OB(O)[C@@H]1C[C@H]1/C=C\F: 0.356
- OB(O)/C=C/C=C/CF: 0.000
- C=C(/C=C/B(O)O)CF: 0.000